# Calculated reaction enthalpies from bond strengths (isolated molecules, 298.15 K, bond dissociation enthalpies in kcal/mol, from a machine-learned potential, ±0.5 kcal/mol)

C#CCC=CN=[N+]=[N-] + hydrogen peroxide, OO -> [N-]=[N+]=NC=CCO + hydroxyacetylene, C#CO: ΔH -41.4 kcal/mol
  broken: C-C in C#CCC=CN=[N+]=[N-] 106.8, O-O in hydrogen peroxide, OO 50.1
  formed: C-O in [N-]=[N+]=NC=CCO 75.9, C-O in hydroxyacetylene, C#CO 122.4

C=C(C)C=CN=[N+]=[N-] + chloromethane, CCl -> CC=CN=[N+]=[N-] + C=C(C)Cl: ΔH 1.6 kcal/mol
  broken: C-C in C=C(C)C=CN=[N+]=[N-] 115.6, C-Cl in chloromethane, CCl 83.6
  formed: C-C in CC=CN=[N+]=[N-] 103.6, C-Cl in C=C(C)Cl 94.0

CC#CC=CN=[N+]=[N-] + hydrogen peroxide, OO -> CC#CO + [N-]=[N+]=NC=CO: ΔH -42.0 kcal/mol
  broken: C-C in CC#CC=CN=[N+]=[N-] 139.7, O-O in hydrogen peroxide, OO 50.1
  formed: C-O in CC#CO 120.5, C-O in [N-]=[N+]=NC=CO 111.3